A relaxed molecule: calculated positions (Å); atoms in no particular order

{"atoms": ["B", "C", "H", "C", "H", "H", "C", "H", "O", "H", "H", "C", "O", "O", "O", "H", "O"],
 "positions": [[0.572, 1.613, -1.435], [-0.538, -0.564, 0.62], [0.246, -3.44, 1.798], [-0.173, 0.815, 1.066], [0.081, -3.038, 0.065], [0.978, 2.579, 0.596], [-0.279, -2.835, 1.07], [-0.946, 0.448, -1.723], [0.001, -1.473, 1.43], [-1.349, -3.018, 1.113], [1.749, 2.056, -2.901], [0.359, 1.826, 0.116], [-1.23, -0.832, -0.333], [-1.005, 1.845, 0.597], [-0.268, 0.918, -2.227], [0.13, 0.883, 2.103], [1.673, 2.218, -1.958]]}

Bonds of each atom but hydrogen, with their lengths:
B1: C12 1.580, O15 1.348, O17 1.361
C2: C4 1.495, O9 1.332, O13 1.208
C4: C2 1.495, C12 1.486, O14 1.405, H16 1.082
C7: H3 1.082, H5 1.087, O9 1.436, H10 1.086
O9: C2 1.332, C7 1.436
C12: B1 1.580, C4 1.486, H6 1.087, O14 1.446
O13: C2 1.208
O14: C4 1.405, C12 1.446
O15: B1 1.348, H8 0.967
O17: B1 1.361, H11 0.960

Double bond: C2=O13

SMILES: COC(=O)[C@@H]1O[C@@H]1B(O)O

Atoms in the order of the SMILES: C7, O9, C2, O13, C4, O14, C12, B1, O17, O15